Vibrations (calculated, isolated molecules, harmonic)

**C=C[C@@H](C[C@H](C=C)c1ccc(C)cc1)OC(C)=O, C16H20O2**

Harmonic vibrations (cm^-1): 19, 24, 52, 55, 68, 74, 80, 104, 112, 126, 140, 176, 181, 223, 249, 281, 322, 350, 376, 382, 404, 413, 424, 515, 544, 550, 579, 608, 640, 650, 668, 726, 740, 764, 825, 835, 852, 874, 908, 933, 944, 948, 961, 976, 984, 1002, 1007, 1017, 1019, 1039, 1052, 1065, 1068, 1073, 1084, 1127, 1148, 1152, 1204, 1217, 1225, 1246, 1273, 1281, 1311, 1319, 1323, 1334, 1338, 1365, 1393, 1394, 1415, 1418, 1444, 1454, 1460, 1478, 1486, 1490, 1497, 1502, 1553, 1621, 1662, 1688, 1697, 1795, 3036, 3044, 3047, 3057, 3057, 3102, 3106, 3127, 3135, 3137, 3146, 3153, 3164, 3165, 3165, 3176, 3180, 3183, 3235, 3253
Zero-point energy: 843.7 kJ/mol
Entropy at 298.15 K (vibrations below 60 cm^-1 counted as 60): 596.7 J/(mol K)
Rotational constants (GHz): 0.519, 0.362, 0.274

**CC(=O)/C=N/C(=O)CB(O)O, C5H8BNO4**

Harmonic vibrations (cm^-1): 20, 30, 66, 95, 115, 131, 150, 199, 246, 334, 364, 423, 479, 497, 514, 567, 601, 630, 732, 760, 809, 828, 892, 902, 969, 1030, 1034, 1060, 1109, 1120, 1164, 1282, 1299, 1354, 1382, 1406, 1442, 1468, 1469, 1476, 1698, 1741, 1763, 3030, 3058, 3088, 3129, 3130, 3175, 3714, 3854
Zero-point energy: 369.8 kJ/mol
Entropy at 298.15 K (vibrations below 60 cm^-1 counted as 60): 459.7 J/(mol K)
Rotational constants (GHz): 2.966, 0.413, 0.388